**Calculated conformers of C#CCc1ccc(Oc2ccccc2)o1 (gas phase, atoms numbered as in the SMILES, hydrogens last, from a machine-learned potential, ±0.004 eV)**

| conformer | shape | energy above the lowest (eV) |
| --- | --- | --- |
| 1 | C2-C3-C4-C5 -113°; C6-C7-O8-C9 110°; C7-O8-C9-C10 174° | 0.000 |
| 2 | C2-C3-C4-C5 -113°; C6-C7-O8-C9 -111°; C7-O8-C9-C10 -170° | 0.016 |
| 3 | C2-C3-C4-C5 -1°; C6-C7-O8-C9 -5°; C7-O8-C9-C10 107° | 0.021 |
| 4 | C2-C3-C4-C5 1°; C6-C7-O8-C9 -4°; C7-O8-C9-C10 -82° | 0.021 |
| 5 | C2-C3-C4-C5 -111°; C6-C7-O8-C9 15°; C7-O8-C9-C10 65° | 0.055 |